## Enthalpies of homolysis (calculated, isolated molecules, 298.15 K, some bonds left out, ±0.5 kcal/mol)

### O=[N+]([O-])C1CCOCC1

| bond | radicals formed | enthalpy of homolysis (kcal/mol) |
| --- | --- | --- |
| C-H | O=[N+]([O-])[C]1CCOCC1 + hydrogen atom ([H]) | 92.3 |
| C-H | O=[N+]([O-])C1C[CH]OCC1 + hydrogen atom ([H]) | 94.7 |
| C-N | O=[N+][O-] + [CH]1CCOCC1 | 60.4 |

### CSCSCS

| bond | radicals formed | enthalpy of homolysis (kcal/mol) |
| --- | --- | --- |
| C-S | methyl radical ([CH3]) + [S]CSCS | 74.1 |
| C-S | C[S] + [CH2]SCS | 67.4 |
| C-S | [CH2]SC + [S]CS | 67.7 |
| C-S | CSC[S] + [CH2]S | 68.0 |
| C-S | [CH2]SCSC + sulfanyl radical ([SH]) | 67.8 |
| C-H | [CH2]SCSCS + hydrogen atom ([H]) | 94.5 |
| C-H | CS[CH]SCS + hydrogen atom ([H]) | 90.3 |
| C-H | CSCS[CH]S + hydrogen atom ([H]) | 90.6 |
| S-H | CSCSC[S] + hydrogen atom ([H]) | 86.3 |

### OCCc1ccncn1

| bond | radicals formed | enthalpy of homolysis (kcal/mol) |
| --- | --- | --- |
| C-O | hydroxyl radical ([OH]) + [CH2]Cc1ccncn1 | 96.9 |
| C-C | [CH2]O + [CH2]c1ccncn1 | 79.2 |
| C-C | [CH2]CO + [c]1ccncn1 | 102.1 |
| O-H | [O]CCc1ccncn1 + hydrogen atom ([H]) | 107.2 |
| C-H | O[CH]Cc1ccncn1 + hydrogen atom ([H]) | 93.9 |
| C-H | OC[CH]c1ccncn1 + hydrogen atom ([H]) | 92.0 |
| C-H | OCCc1[c]cncn1 + hydrogen atom ([H]) | 114.1 |
| C-H | OCCc1c[c]ncn1 + hydrogen atom ([H]) | 107.0 |
| C-H | OCCc1ccn[c]n1 + hydrogen atom ([H]) | 109.0 |